Computed vibrations (gas phase, harmonic)

O=C(O)N(c1ccncn1)c1cccnc1/C=N/c1ccccc1, C17H13N5O2:

Frequencies (harmonic, cm-1): 20, 26, 38, 59, 66, 75, 87, 110, 115, 165, 180, 209, 236, 256, 300, 339, 366, 380, 400, 416, 434, 450, 475, 527, 543, 559, 564, 568, 625, 645, 668, 687, 706, 712, 757, 766, 771, 780, 792, 823, 840, 847, 851, 895, 905, 932, 966, 974, 982, 986, 995, 1004, 1004, 1016, 1017, 1022, 1045, 1046, 1080, 1100, 1104, 1132, 1172, 1190, 1191, 1213, 1235, 1246, 1258, 1266, 1295, 1300, 1319, 1352, 1361, 1375, 1391, 1430, 1475, 1487, 1492, 1515, 1526, 1551, 1610, 1614, 1628, 1631, 1641, 1644, 1681, 1839, 3070, 3146, 3181, 3183, 3186, 3186, 3194, 3198, 3199, 3201, 3211, 3217, 3234
Zero-point energy: 7.611 eV
Entropy at 298.15 K (vibrations below 60 cm^-1 counted as 60): 596.3 J/(mol K)
Rotational constants (GHz): 0.315, 0.207, 0.169

O=C(O)N(c1ccncn1)c1cccnc1/C=N\c1ccccc1, C17H13N5O2:

Frequencies (harmonic, cm-1): 27, 48, 63, 76, 85, 93, 96, 117, 141, 143, 196, 216, 238, 287, 317, 332, 378, 400, 415, 426, 435, 446, 462, 511, 540, 550, 569, 597, 626, 647, 668, 696, 711, 712, 749, 771, 778, 781, 794, 801, 821, 839, 855, 892, 916, 921, 942, 968, 973, 980, 986, 1001, 1002, 1015, 1018, 1020, 1041, 1045, 1082, 1097, 1107, 1131, 1171, 1187, 1188, 1204, 1216, 1247, 1254, 1271, 1274, 1301, 1315, 1352, 1360, 1386, 1400, 1427, 1477, 1482, 1488, 1510, 1522, 1552, 1607, 1618, 1624, 1629, 1640, 1643, 1704, 1835, 3114, 3142, 3177, 3182, 3183, 3188, 3191, 3192, 3196, 3197, 3206, 3215, 3245
Zero-point energy: 7.619 eV
Entropy at 298.15 K (vibrations below 60 cm^-1 counted as 60): 583.0 J/(mol K)
Rotational constants (GHz): 0.350, 0.264, 0.224